## Calculated geometry of Nc1ccc(C[C@@H](N=O)c2cccs2)cc1, C12H12N2OS (gas phase, Å, at the energy minimum)

Rotational constants (GHz): 0.727, 0.332, 0.258

28
C12H12N2OS
H 0.05 1.44 -2.60
O -1.15 -0.70 -4.28
H 1.96 -4.29 0.13
C 0.02 -3.31 0.43
H -0.91 3.18 3.64
C -1.04 2.39 1.18
C 0.90 1.15 1.85
C -0.43 -0.60 -2.14
H 0.43 2.32 4.10
C -0.84 1.99 -0.13
H -0.35 -3.85 1.28
S 1.51 -2.52 -1.49
C -0.01 -1.75 -1.29
C -0.17 1.97 2.19
C -0.70 -2.27 -0.23
H -1.52 2.33 -0.90
N -0.40 2.32 3.52
C 1.23 -3.55 -0.15
H 1.93 0.10 0.29
C 0.23 1.16 -0.48
H 1.59 0.81 2.62
N -0.21 -0.96 -3.58
H -1.49 -0.39 -2.00
H -1.67 -1.91 0.07
C 0.39 0.68 -1.89
H -1.87 3.03 1.43
H 1.44 0.47 -2.11
C 1.09 0.75 0.53